Isomers, computed (gas phase, 298.15 K):

C10H12N4O2 (±0.3 kcal/mol):

isomer: enthalpy above the lowest of these (kcal/mol)
CC(=O)N(/C=N/O)c1ncnc2c1CCC2: 0.0
CC(=O)N(/C=N\O)c1ncnc2c1CCC2: 0.7

C9H12O3 (±0.5 kcal/mol):

CC(=O)[C@@H]1CCC=C1CC(=O)O: 0.0
CC(=O)CC1=CCC[C@@H]1C(=O)O: 0.4
COC(=O)C1=CCC[C@@H]1C(C)=O: 10.1
CC(=O)C/C(=C\C(=O)O)C1CC1: 21.5
O=C(O)CC1=CCC[C@@H]1[C@H]1CO1: 29.1
O=C(O)C[C@@H]1CCC=C1[C@H]1CO1: 30.1

C9H9NO3 (±0.6 kcal/mol):

NC(=O)c1cccc(OCC=O)c1: 0.0
CC(=O)O/N=C\Oc1ccccc1: 36.6
O=[N+]([O-])/C=C(\O)Cc1ccccc1: 59.2
O=[N+]([O-])/C=C(/c1ccco1)C1CC1: 104.6

C11H13BrClFN2O5 (±0.3 kcal/mol):

C=C(Cl)[C@@H]1[C@H](NO)O[C@](F)(Br)[C@@H]1OC(=O)C1(/C=N/O)CC1: 0.0
C=C(Cl)[C@@H]1[C@@H](OC(=O)C2(/C=N/O)CC2)[C@](F)(Br)O[C@@H]1NO: 0.5
C=C(Cl)[C@@H]1[C@@H](OC(=O)C2(/C=N\O)CC2)[C@@](F)(Br)O[C@@H]1NO: 1.0
C=C(Cl)[C@@H]1[C@H](NO)O[C@@](F)(Br)[C@@H]1OC(=O)C1(/C=N/O)CC1: 1.6

C15H19NO3S (±0.9 kcal/mol):

CN(C)c1ccccc1OC(=O)[C@@]1(C=O)CCCSC1: 0.0
C=C(C)[C@@]1(NC(C)=O)Sc2ccccc2[C@H](O)[C@@H]1OC: 0.4
CC(C)(C)Cc1ccc(NS(=O)(=O)c2ccco2)cc1: 8.4
COc1c(C=O)ccc(O)c1/N=C/[C@@H]1CCCCCS1: 14.9
COc1ccccc1C[C@@](CCO)(OC)c1ccns1: 17.7
O/N=C/c1ccccc1OC[C@@H]1CS[C@H]2CCCO[C@@H]12: 34.9
C[C@@]12CCO[C@@H]1C[C@H](Cc1ccccc1)S[C@H]2[N+](=O)[O-]: 49.8

C16H28O (±0.7 kcal/mol):

O[C@@H](C1CCCCC1)[C@@H]1CC[C@H]2CCC[C@@H]2C1: 0.0
C1CC[C@@H]2[C@@H]3CCCC[C@H]3CCCC[C@H]2OC1: 20.3
C1CCC[C@@]23CCCCO[C@@H]2CCC[C@@H]3CC1: 21.5

C7H9NOSi (±0.5 kcal/mol):

NC(=O)c1ccc([SiH3])cc1: 0.0
O=CC[SiH2]c1ccncc1: 18.1
N#CC[SiH2]Cc1ccco1: 22.8
[SiH3][C@@H]1O[C@H]1c1ccncc1: 48.0

C12H15F3O3 (±0.8 kcal/mol):

OCC[C@@H](O)[C@@H](O)Cc1ccc(C(F)(F)F)cc1: 0.0
COCC[C@@](O)(OC)c1ccc(C(F)(F)F)cc1: 12.1
COC[C@@](O)(Cc1ccc(C(F)(F)F)cc1)OC: 14.9
COCC(OC)(OC)c1ccc(C(F)(F)F)cc1: 28.3
COc1ccc(CC(OC)(OC)C(F)(F)F)cc1: 28.5